Bond lengths and angles, computed (gas phase, atoms numbered as in the SMILES, hydrogens last)

**CC/C=C/C=C\C=C\CCO**

bond: length (Å)
- C1-C2: 1.528
- C2-C3: 1.494
- C3=C4: 1.342
- C4-C5: 1.450
- C5=C6: 1.350
- C6-C7: 1.450
- C7=C8: 1.342
- C8-C9: 1.494
- C9-C10: 1.518
- C10-O11: 1.422

angle: value (degrees)
- C1-C2-C3: 112.0
- C2-C3-C4: 124.8
- C3-C4-C5: 123.1
- C4-C5-C6: 126.3
- C5-C6-C7: 126.2
- C6-C7-C8: 123.1
- C7-C8-C9: 124.1
- C8-C9-C10: 112.4
- C9-C10-O11: 107.6

**O=[N+]([O-])c1ccc(-c2ccc(C(F)(F)F)cc2)o1**

bond: length (Å)
- O1=N2: 1.221
- N2-O3: 1.225
- N2-C4: 1.429
- C4:C5: 1.356
- C5:C6: 1.422
- C6:C7: 1.369
- C7-C8: 1.455
- C8:C9: 1.397
- C9:C10: 1.387
- C10:C11: 1.390
- C11-C12: 1.500
- C12-F13: 1.341
- C12-F14: 1.336
- C12-F15: 1.337
- C11:C16: 1.392
- C16:C17: 1.385
- C7:O18: 1.362
- O18:C4: 1.342
- C17:C8: 1.398

angle: value (degrees)
- O1-N2-O3: 126.2
- O1-N2-C4: 117.9
- O3-N2-C4: 115.8
- N2-C4-C5: 130.5
- N2-C4-O18: 116.9
- C5-C4-O18: 112.6
- C4-C5-C6: 104.7
- C5-C6-C7: 106.8
- C6-C7-C8: 133.6
- C6-C7-O18: 109.9
- C8-C7-O18: 116.5
- C7-C8-C9: 120.4
- C7-C8-C17: 120.1
- C9-C8-C17: 119.5

**CC(C)c1ccc2cccc(O)c2c1**

bond: length (Å)
- C1-C2: 1.528
- C2-C3: 1.528
- C2-C4: 1.510
- C4:C5: 1.418
- C5:C6: 1.369
- C6:C7: 1.417
- C7:C8: 1.417
- C8:C9: 1.370
- C9:C10: 1.412
- C10:C11: 1.372
- C11-O12: 1.365
- C11:C13: 1.420
- C13:C14: 1.416
- C14:C4: 1.374
- C13:C7: 1.416

angle: value (degrees)
- C1-C2-C3: 110.6
- C1-C2-C4: 111.3
- C3-C2-C4: 111.4
- C2-C4-C5: 120.3
- C2-C4-C14: 121.0
- C5-C4-C14: 118.6
- C4-C5-C6: 121.2
- C5-C6-C7: 121.0
- C6-C7-C8: 122.0
- C6-C7-C13: 118.0
- C8-C7-C13: 120.0
- C7-C8-C9: 120.1
- C8-C9-C10: 120.6
- C9-C10-C11: 120.1

**C[S@](=O)C[C@H](O)C(F)(F)F**

bond: length (Å)
- C1-S2: 1.790
- S2=O3: 1.492
- S2-C4: 1.806
- C4-C5: 1.527
- C5-O6: 1.396
- C5-C7: 1.519
- C7-F8: 1.333
- C7-F9: 1.343
- C7-F10: 1.327

angle: value (degrees)
- C1-S2-O3: 106.8
- C1-S2-C4: 96.7
- O3-S2-C4: 105.8
- S2-C4-C5: 108.0
- C4-C5-O6: 112.0
- C4-C5-C7: 109.9
- O6-C5-C7: 106.9
- C5-C7-F8: 112.1
- C5-C7-F9: 109.9
- C5-C7-F10: 111.6
- F8-C7-F9: 107.4
- F8-C7-F10: 108.1
- F9-C7-F10: 107.7

**CC(C)[C@H]1CC[C@H](OC(F)(F)F)[C@@H]1[C@H](C)C(F)F**

bond: length (Å)
- C1-C2: 1.526
- C2-C3: 1.526
- C2-C4: 1.534
- C4-C5: 1.548
- C5-C6: 1.544
- C6-C7: 1.520
- C7-O8: 1.455
- O8-C9: 1.332
- C9-F10: 1.323
- C9-F11: 1.341
- C9-F12: 1.340
- C7-C13: 1.522
- C13-C14: 1.539
- C14-C15: 1.527
- C14-C16: 1.513
- C16-F17: 1.364
- C16-F18: 1.360
- C13-C4: 1.538

angle: value (degrees)
- C1-C2-C3: 110.4
- C1-C2-C4: 110.2
- C3-C2-C4: 114.0
- C2-C4-C5: 114.7
- C2-C4-C13: 115.9
- C5-C4-C13: 104.0
- C4-C5-C6: 106.4
- C5-C6-C7: 105.3
- C6-C7-O8: 110.0
- C6-C7-C13: 103.8
- O8-C7-C13: 107.6
- C7-O8-C9: 115.7
- O8-C9-F10: 108.5
- O8-C9-F11: 112.6

**OCc1nccc2ccccc12**

bond: length (Å)
- O1-C2: 1.400
- C2-C3: 1.511
- C3:N4: 1.310
- N4:C5: 1.362
- C5:C6: 1.364
- C6:C7: 1.417
- C7:C8: 1.415
- C8:C9: 1.372
- C9:C10: 1.411
- C10:C11: 1.372
- C11:C12: 1.415
- C12:C3: 1.427
- C12:C7: 1.413

angle: value (degrees)
- O1-C2-C3: 111.8
- C2-C3-N4: 115.7
- C2-C3-C12: 121.2
- N4-C3-C12: 123.1
- C3-N4-C5: 118.8
- N4-C5-C6: 123.2
- C5-C6-C7: 119.2
- C6-C7-C8: 122.8
- C6-C7-C12: 117.9
- C8-C7-C12: 119.2
- C7-C8-C9: 120.3
- C8-C9-C10: 120.5
- C9-C10-C11: 120.3
- C10-C11-C12: 120.2